Computed conformers (isolated molecules, atoms numbered as in the SMILES, hydrogens last, ±0.1 kcal/mol)

O=C(/C=C\[C@@H](O)F)[C@H]1CO1:

conformer: shape | energy above the lowest (kcal/mol)
- 1: O1-C2-C3-C4 0°; C3-C4-C5-O6 -33°; C4-C5-O6-H14 47°; O1-C2-C8-C9 129°; hydrogen bond O6-H···O1 1.72 Å | 0.00
- 2: O1-C2-C3-C4 -18°; C3-C4-C5-O6 79°; C4-C5-O6-H14 -79°; O1-C2-C8-C9 132°; hydrogen bond O6-H···O1 2.08 Å | 0.70
- 3: O1-C2-C3-C4 -16°; C3-C4-C5-O6 109°; C4-C5-O6-H14 -166°; O1-C2-C8-C9 133° | 0.90
- 4: O1-C2-C3-C4 128°; C3-C4-C5-O6 114°; C4-C5-O6-H14 -82°; O1-C2-C8-C9 124°; hydrogen bond O6-H···O10 2.08 Å | 3.96
- 5: O1-C2-C3-C4 -155°; C3-C4-C5-O6 149°; C4-C5-O6-H14 -169°; O1-C2-C8-C9 10° | 4.00

O=C(/C=C/[C@@H](O)F)CCl:

- 1: O1-C2-C3-C4 -3°; C3-C4-C5-O6 13°; C4-C5-O6-H13 -171°; O1-C2-C8-Cl9 -126° | 0.00
- 2: O1-C2-C3-C4 2°; C3-C4-C5-O6 -126°; C4-C5-O6-H13 -170°; O1-C2-C8-Cl9 125° | 0.15
- 3: O1-C2-C3-C4 -3°; C3-C4-C5-O6 129°; C4-C5-O6-H13 -174°; O1-C2-C8-Cl9 131° | 0.52
- 4: O1-C2-C3-C4 174°; C3-C4-C5-O6 124°; C4-C5-O6-H13 -175°; O1-C2-C8-Cl9 113° | 0.65
- 5: O1-C2-C3-C4 179°; C3-C4-C5-O6 126°; C4-C5-O6-H13 -174°; O1-C2-C8-Cl9 0° | 1.28

O=C(/C=C\[C@@H](O)F)CCl:

- 1: O1-C2-C3-C4 27°; C3-C4-C5-O6 -60°; C4-C5-O6-H13 54°; O1-C2-C8-Cl9 119°; hydrogen bond O6-H···O1 1.82 Å | 0.00
- 2: O1-C2-C3-C4 22°; C3-C4-C5-O6 -55°; C4-C5-O6-H13 53°; O1-C2-C8-Cl9 120°; hydrogen bond O6-H···O1 1.79 Å | 0.02
- 3: O1-C2-C3-C4 25°; C3-C4-C5-O6 -61°; C4-C5-O6-H13 54°; O1-C2-C8-Cl9 -141°; hydrogen bond O6-H···O1 1.82 Å | 0.11
- 4: O1-C2-C3-C4 -16°; C3-C4-C5-O6 79°; C4-C5-O6-H13 -81°; O1-C2-C8-Cl9 135°; hydrogen bond O6-H···O1 2.10 Å | 0.99
- 5: O1-C2-C3-C4 -15°; C3-C4-C5-O6 77°; C4-C5-O6-H13 -81°; O1-C2-C8-Cl9 -122°; hydrogen bond O6-H···O1 2.10 Å | 1.19

O=C(/C=C\C(O)O)[C@@H]1CO1:

- 1: O1-C2-C3-C4 38°; C3-C4-C5-O6 -66°; C4-C5-O6-H14 55°; C4-C5-O7-H15 -175°; O1-C2-C8-C9 -131°; hydrogen bond O6-H···O1 1.85 Å | 0.00
- 2: O1-C2-C3-C4 -12°; C3-C4-C5-O6 71°; C4-C5-O6-H14 -76°; C4-C5-O7-H15 -172°; O1-C2-C8-C9 -129°; hydrogen bond O6-H···O1 2.01 Å | 0.18
- 3: O1-C2-C3-C4 3°; C3-C4-C5-O6 62°; C4-C5-O6-H14 -67°; C4-C5-O7-H15 65°; O1-C2-C8-C9 -131°; hydrogen bond O6-H···O1 2.05 Å; hydrogen bond O7-H···O1 2.08 Å | 0.89
- 4: O1-C2-C3-C4 3°; C3-C4-C5-O6 -91°; C4-C5-O6-H14 -176°; C4-C5-O7-H15 -53°; O1-C2-C8-C9 -131°; hydrogen bond O7-H···O1 1.75 Å | 0.99
- 5: O1-C2-C3-C4 -122°; C3-C4-C5-O6 149°; C4-C5-O6-H14 176°; C4-C5-O7-H15 60°; O1-C2-C8-C9 -123° | 2.80